**Geometry, computed (isolated molecules, Å, at the energy minimum)**

C=CCC(=O)/N=C\c1ccc([N+](=O)[O-])cc1, C11H10N2O3

26
C=CCC(=O)/N=C\c1ccc([N+](=O)[O-])cc1 C11H10N2O3
H 0.172 1.179 0.302
O -3.654 -0.547 -3.455
C 2.163 -0.378 -0.925
N -3.316 0.068 -2.455
C 2.241 0.634 1.219
C -0.496 0.083 3.426
C 0.740 -0.192 -1.276
C -1.905 -0.024 -2.048
C -1.485 0.686 -0.934
H -0.931 -0.767 2.916
H 2.547 -0.700 2.818
O -4.057 0.752 -1.768
H 0.974 -1.490 -2.969
C 0.281 -0.884 -2.401
H 1.175 -1.128 1.812
H -1.416 -1.341 -3.659
N 2.791 -0.039 0.125
H 1.186 1.298 3.731
H -2.190 1.295 -0.390
C 0.771 0.436 3.225
O 2.315 1.834 1.336
C -1.046 -0.810 -2.797
H -1.130 0.632 4.107
C -0.155 0.603 -0.549
H 2.741 -0.911 -1.678
C 1.684 -0.288 2.288

Rotational constants (GHz): 0.950, 0.289, 0.240

C=CCC(=O)/N=C/c1ccccc1, C11H11NO

24
C=CCC(=O)/N=C/c1ccccc1 C11H11NO
C 0.134 -2.759 2.644
H 1.538 3.446 -2.869
C 0.732 1.614 -0.926
H -3.024 -1.956 3.595
O 0.347 2.704 -0.573
C -0.625 -0.777 1.503
H -2.608 -0.120 1.986
C 1.394 1.339 -2.254
C -1.088 -2.840 3.312
H -1.265 -3.643 4.014
H 0.900 -3.498 2.830
C -0.411 0.324 0.564
H -1.231 1.037 0.447
C 0.367 -1.734 1.742
H 2.446 1.141 -2.025
H 1.306 -1.655 1.212
C 0.817 2.309 -4.473
C -2.077 -1.893 3.077
C -1.845 -0.863 2.173
C 1.259 2.464 -3.227
H 0.519 1.339 -4.849
N 0.673 0.467 -0.097
H 0.996 0.406 -2.658
H 0.743 3.148 -5.149

Rotational constants (GHz): 2.703, 0.291, 0.280

C=CC/C=N/C(=O)CC(=O)OC, C8H11NO3

23
C=CC/C=N/C(=O)CC(=O)OC C8H11NO3
H 1.890 1.136 -1.462
C -0.794 0.132 1.768
O -1.563 -3.126 0.291
N 0.483 0.357 1.225
C -1.461 -1.793 0.344
O -1.464 1.000 2.271
H -0.426 -1.942 2.200
C 0.568 1.095 0.193
C 2.230 3.725 -1.394
C -1.203 -1.323 1.754
H 2.203 3.344 0.664
H -2.814 -3.253 -1.362
C -1.863 -3.645 -1.012
H -2.118 -1.440 2.331
C 2.129 2.926 -0.334
C 1.890 1.445 -0.414
O -1.583 -1.070 -0.612
H 2.156 3.334 -2.400
H -1.081 -3.370 -1.714
H -0.325 1.510 -0.280
H 2.665 0.894 0.116
H 2.394 4.786 -1.282
H -1.911 -4.721 -0.890

Rotational constants (GHz): 1.625, 0.422, 0.361

C=CC/C=N\C(=O)CC(N)=O, C7H10N2O2

21
C=CC/C=N\C(=O)CC(N)=O C7H10N2O2
H 3.515 0.929 -0.098
C -0.754 -0.246 -2.005
H -2.019 1.049 -2.891
H 0.321 -1.598 -0.765
C 0.463 0.852 1.578
C 1.939 0.889 1.289
N -0.739 -1.315 1.498
C -0.719 -1.345 -0.949
H -1.225 -2.224 -1.353
C 0.075 -0.519 2.058
N -1.980 0.258 -2.275
C 2.446 0.918 0.057
O 0.262 0.100 -2.579
C -1.428 -0.971 0.339
H 1.814 0.927 -0.823
H 0.216 1.574 2.360
H 0.572 -0.879 2.956
H 2.603 0.864 2.145
H -0.107 1.120 0.688
O -2.544 -0.499 0.366
H -2.712 0.116 -1.597

Rotational constants (GHz): 1.365, 0.925, 0.633

C=CC/C=N\C(=O)CCN, C7H12N2O

22
C=CC/C=N\C(=O)CCN C7H12N2O
C 0.765 -1.844 0.510
C -0.722 2.376 0.020
H -1.477 2.749 -0.671
C -1.498 -1.965 -0.532
H -0.235 0.710 -1.263
H -0.207 3.240 0.449
C -0.268 -2.457 -0.396
C 0.271 1.535 -0.758
H 0.306 -1.077 1.132
H 1.184 -2.609 1.168
H 0.772 2.125 -1.529
N 2.129 -0.025 -0.480
H 0.034 -3.328 -0.968
H -2.210 -2.429 -1.200
C 1.887 -1.259 -0.304
N -1.390 1.549 1.029
O 1.560 1.348 1.262
H -2.204 2.031 1.386
C 1.341 0.956 0.137
H 2.535 -1.964 -0.821
H -0.759 1.428 1.812
H -1.813 -1.088 0.020

Rotational constants (GHz): 1.661, 1.046, 0.768

C=CC/C=N/C(=O)CO, C6H9NO2

18
C=CC/C=N/C(=O)CO C6H9NO2
H 1.446 2.373 0.924
O 1.107 2.789 2.910
H -0.874 -2.405 -0.742
C -0.488 -0.968 -2.264
H 0.380 2.382 3.398
C 1.444 1.882 1.900
C -0.287 -0.589 0.162
N 0.725 -0.197 0.828
H -1.282 -0.181 0.359
H 0.844 -1.998 -0.926
C 0.475 0.730 1.857
O -0.395 0.602 2.688
C -1.561 -1.270 -2.992
H -1.751 -0.786 -3.938
C -0.168 -1.596 -0.936
H 0.209 -0.216 -2.617
H -2.270 -2.017 -2.662
H 2.444 1.464 2.053

Rotational constants (GHz): 4.753, 0.600, 0.580